Relaxed molecules: computed positions (pm); atoms in the order of the SMILES, hydrogens last

C[S@](=O)C(=C=O)Cc1ccc(Cl)cc1:

atom  x (pm)  y (pm)  z (pm)
C1    -189.8  98.4    -121.6
S2    -161.7  -26.1   -248.0
O3    -246.9  -140.9  -209.7
C4    5.4     -70.2   -204.3
C5    92.7    -54.7   -301.8
O6    168.8   -38.5   -387.7
C7    34.3    -145.3  -76.7
C8    53.2    -57.5   44.8
C9    -11.6   -88.4   164.2
C10   5.1     -9.4    277.4
C11   87.8    101.9   270.4
Cl12  108.7   201.5   410.4
C13   153.8   134.7   152.6
C14   135.8   54.7    40.6
H15   -179.6  53.0    -23.4
H16   -118.7  179.7   -134.8
H17   -291.7  133.6   -136.5
H18   -49.6   -213.4  -60.5
H19   122.8   -207.6  -91.4
H20   -76.8   -174.6  168.8
H21   -45.6   -33.1   369.7
H22   217.7   221.7   149.3
H23   186.1   80.9    -51.6

C#CCN[C@H](C(=O)O)N(C)C:

atom  x (pm)  y (pm)  z (pm)
C1    213.4   26.4    -274.2
C2    154.3   -59.9   -214.4
C3    83.9    -163.9  -139.3
N4    -23.8   -107.0  -57.7
C5    24.3    -23.7   50.4
C6    46.2    -102.7  180.4
O7    59.3    -222.1  183.5
O8    52.3    -25.7   289.2
N9    -58.3   92.5    81.1
C10   -197.9  54.7    102.4
C11   -48.6   193.4   -23.7
H12   265.5   101.6   -328.1
H13   39.0    -233.9  -209.5
H14   156.6   -219.8  -79.3
H15   -75.3   -184.9  -18.5
H16   122.4   15.5    22.0
H17   25.6    63.0    258.0
H18   -243.8  15.7    11.2
H19   -253.4  142.2   135.3
H20   -204.5  -21.1   180.6
H21   55.1    224.4   -35.0
H22   -84.6   155.5   -119.9
H23   -108.1  280.0   5.1

C[S@](=O)C[C@H](O)[C@H](O)C1CC1:

atom  x (pm)  y (pm)  z (pm)
C1    276.4   -131.5  186.3
S2    209.6   -105.1  22.2
O3    226.3   41.4    -4.3
C4    36.9    -130.8  67.5
C5    -60.4   -120.4  -50.2
O6    -30.6   -219.2  -146.6
C7    -70.1   16.3    -119.2
O8    39.7    33.9    -207.4
C9    -88.1   130.9   -24.0
C10   -167.0  249.8   -69.6
C11   -225.4  155.9   32.2
H12   257.1   -233.9  217.3
H13   230.9   -59.9   254.6
H14   383.4   -114.1  179.5
H15   31.6    -232.4  106.9
H16   12.9    -59.3   146.5
H17   -159.1  -143.5  -9.4
H18   22.2    -174.1  -213.9
H19   -158.0  10.6    -183.9
H20   116.2   60.1    -153.4
H21   -3.5    150.8   40.3
H22   -135.1  347.3   -35.8
H23   -207.0  247.0   -169.8
H24   -305.1  90.5    -0.3
H25   -233.5  189.7   134.3

C/N=C(\Cl)CC=O:

atom  x (pm)  y (pm)  z (pm)
C1    -66.7   -220.2  51.8
N2    11.6    -98.8   65.5
C3    18.9    -16.8   -28.8
Cl4   -60.5   -39.7   -185.3
C5    94.5    111.5   -19.7
C6    4.1     231.1   -0.5
O7    -114.8  224.2   16.5
H8    -170.6  -196.5  29.6
H9    -61.4   -276.0  144.8
H10   -27.9   -281.8  -29.4
H11   161.7   106.4   66.2
H12   155.1   127.9   -108.9
H13   55.9    328.6   -1.6

O=C(O)c1ccc(-c2ccco2)o1:

atom  x (pm)  y (pm)  z (pm)
O1    -234.3  184.5   232.4
C2    -125.5  227.8   204.5
O3    -77.1   344.4   252.6
C4    -28.9   163.8   115.9
C5    96.3    198.6   75.0
C6    140.2   94.8    -11.6
C7    37.6    4.6     -16.3
C8    21.2    -120.2  -85.4
C9    -80.4   -210.7  -91.2
C10   -35.0   -314.8  -178.0
C11   89.7    -279.4  -217.6
O12   126.0   -160.7  -162.1
O13   -66.0   45.1    60.7
H14   -146.5  379.9   309.5
H15   149.1   287.6   104.1
H16   233.9   86.6    -63.6
H17   -174.6  -202.9  -40.0
H18   -88.1   -403.7  -206.8
H19   162.6   -325.1  -281.8

CC(=O)O[C@H]([SiH3])CCC(=O)O:

atom  x (pm)  y (pm)  z (pm)
C1    -235.2  150.7   30.1
C2    -166.9  21.2    -0.1
O3    -202.3  -87.3   39.5
O4    -58.2   38.0    -76.7
C5    23.4    -80.5   -96.0
Si6   -72.4   -242.2  -126.7
C7    121.8   -93.9   19.5
C8    209.0   29.5    38.8
C9    138.9   141.8   110.2
O10   50.7    129.7   191.2
O11   190.6   261.7   77.0
H12   -338.1  131.4   58.4
H13   -182.6  196.5   113.8
H14   -230.0  217.7   -55.1
H15   78.6    -57.0   -187.2
H16   -88.5   -324.9  -6.3
H17   -198.6  -219.1  -198.9
H18   17.6    -317.1  -218.3
H19   186.0   -179.8  -1.4
H20   67.9    -115.5  111.7
H21   295.5   5.0     101.1
H22   248.1   66.6    -55.9
H23   144.6   327.1   131.2

C=C/C=C(/CF)C(=O)NC(C)=O:

atom  x (pm)  y (pm)  z (pm)
C1    -66.9   -125.6  -370.4
C2    -44.1   -99.9   -240.9
C3    -73.2   30.9    -185.2
C4    -54.4   74.0    -59.0
C5    -91.9   214.4   -23.6
F6    22.4    292.0   0.3
C7    0.9     -14.7   48.1
O8    -12.2   -135.5  47.7
N9    67.1    54.3    148.1
C10   125.0   5.2     266.0
C11   109.8   -140.1  298.9
O12   184.0   83.7    336.7
H13   -108.4  -50.3   -436.2
H14   -45.0   -222.3  -413.1
H15   -4.3    -175.7  -175.4
H16   -113.6  102.9   -255.8
H17   -146.1  261.2   -105.5
H18   -151.7  219.1   67.4
H19   84.2    152.9   134.0
H20   5.0     -169.1  298.2
H21   154.1   -156.3  396.4
H22   159.1   -201.0  223.5

O=C[C@H]1CCN([N+](=O)[O-])C1:

atom  x (pm)  y (pm)  z (pm)
O1    -235.8  34.2    144.7
C2    -214.6  19.1    27.1
C3    -94.8   75.9    -45.8
C4    6.4     139.0   49.5
C5    86.2    20.0    103.3
N6    64.6    -83.3   0.8
N7    166.8   -169.1  -27.2
O8    162.2   -226.0  -135.5
O9    251.8   -184.5  59.2
C10   -16.0   -37.1   -111.7
H11   -283.8  -40.1   -35.6
H12   -132.3  145.1   -121.5
H13   71.6    206.1   -6.2
H14   -41.9   194.7   129.3
H15   192.6   40.1    113.4
H16   48.1    -15.3   198.8
H17   -78.1   -117.8  -150.0
H18   47.1    -0.7    -192.9